## Geometry (calculated, gas phase, Å, at the energy minimum)

16
C5H6F4O
F -0.6161 0.3563 3.1563
C -0.6249 0.9210 1.9418
C 0.1410 0.0706 0.9625
F -0.1167 2.1467 2.0731
O -1.1615 -1.8644 -1.1467
F -1.9057 1.0583 1.5771
F 0.8074 1.7644 -0.5483
H 0.8464 0.1140 -2.4057
H 1.7059 -0.6949 -1.1201
C 0.7072 -0.3914 -1.4469
H 0.3047 -2.3272 -2.4368
H -0.9397 0.7999 -0.7480
H 1.1756 0.0188 1.2995
C -0.1128 -1.6256 -1.6951
H -0.2986 -0.9242 0.9999
C 0.0878 0.5778 -0.4625
SMILES: O=CC[C@H](F)CC(F)(F)F

22
C10H7N3O2
C 1.2679 3.7406 0.4783
N -0.5174 -4.4033 -0.2032
C -1.0384 -2.1118 0.0522
C -0.0451 1.7625 0.8863
H -3.7046 -3.8817 0.0477
H 0.9518 -2.9748 -0.1660
C -0.1103 -3.1501 -0.1112
H -0.2006 3.5636 2.0344
N -1.8289 -4.6638 -0.1484
H -0.8013 1.2358 1.4476
O 0.7817 -0.8579 -1.4854
O -0.6716 -0.8090 0.2477
C 0.5969 1.1304 -0.1784
C 1.9043 3.1089 -0.5868
C -2.6524 -3.6407 0.0054
H 1.5306 4.7567 0.7364
C 0.2942 3.0698 1.2109
C 1.5697 1.8041 -0.9172
H 2.6580 3.6328 -1.1561
C 0.2877 -0.2611 -0.5708
H 2.0487 1.2930 -1.7396
N -2.3210 -2.3439 0.1160
SMILES: O=C(Oc1cnncn1)c1ccccc1

19
C6H10N2O
H -1.5294 0.7423 -2.5463
H 0.6815 -0.5335 3.4776
C -1.3140 -1.0209 -0.4985
H 0.3688 1.3384 1.1802
C 1.3633 -0.5535 2.6225
C -0.2354 -0.2568 -1.1741
C -0.4854 0.4370 -2.4893
N -0.9310 0.3100 -0.0344
H -2.2940 -1.0777 -0.9516
O 0.6542 -0.6871 1.4108
C -0.2107 0.4101 1.2037
C 0.3565 1.6281 -2.6216
H -0.2763 -0.2298 -3.3260
H -1.0059 -1.8678 0.0974
N 1.0411 2.5561 -2.7027
H 0.7741 -0.6078 -1.0045
H -0.9406 0.4638 2.0180
H 1.9621 0.3615 2.6292
H 2.0211 -1.4124 2.7094
SMILES: COC[N@]1C[C@H]1CC#N

19
C6H10N2O
H 0.0972 0.0124 1.7632
H 2.5012 -0.9421 -0.6687
H 0.7475 -2.0585 -1.9083
N 1.3775 0.5914 0.2648
C 0.1564 0.7827 0.9884
O -0.9991 0.7222 0.1705
H 0.2057 1.7664 1.4656
H 0.5559 1.2756 -1.6295
H -0.4658 -0.8600 -1.4381
N -0.3281 -2.8807 0.9394
C -2.1711 0.8011 0.9560
C -0.0031 -2.2486 0.0273
C 0.4078 -1.4099 -1.1009
H -2.2265 -0.0356 1.6574
H 2.3691 1.4865 -1.4238
H -3.0188 0.7600 0.2788
H -2.2047 1.7392 1.5170
C 1.5307 -0.4651 -0.7207
C 1.4681 0.9628 -1.1385
SMILES: COC[N@]1C[C@@H]1CC#N

23
C9H11NO2
N 0.7072 0.9120 1.2106
C 1.4610 0.8175 2.3513
H -2.8956 0.1097 -2.4635
C 0.1555 -0.1183 0.4299
C 1.9354 2.1498 2.8821
H -1.4424 -2.7781 -1.8807
H -0.2074 -3.4619 0.1491
C -0.5475 0.2669 -0.7120
H -0.6393 1.3163 -0.9656
O -1.3125 0.8610 -3.4326
C 0.2775 -1.4725 0.7475
H -2.0424 -1.0872 -3.4323
C -1.0031 -2.0311 -1.2328
H 2.0499 2.0691 3.9580
H -0.4271 0.5990 -3.6934
H 2.9098 2.3745 2.4496
H 1.2541 2.9647 2.6449
C -0.3073 -2.4131 -0.0924
H 0.8207 -1.7697 1.6274
C -1.9059 -0.2376 -2.7583
H 0.5358 1.8417 0.8707
O 1.7533 -0.2324 2.8877
C -1.1299 -0.6803 -1.5451
SMILES: CC(=O)Nc1cccc(CO)c1

54
C16H30N4O4
H -3.1462 -2.9890 -0.4431
C 1.1282 -4.1525 -0.0890
O 3.8221 -0.3692 -0.8377
N -0.2919 -0.4614 0.3379
O -2.8509 -1.0856 -0.5924
C -3.4923 -0.1288 0.2368
H -0.8506 0.5486 -2.2060
H -2.8875 0.1003 1.1155
O -0.7149 -2.7687 -1.0140
H -1.3220 -3.6235 0.7736
H 1.4963 2.9110 2.1566
H -2.1191 2.9067 1.1682
H -1.0215 2.6336 2.5308
C -0.3787 4.1790 -0.4546
C -1.3101 -2.6529 0.2669
H 1.3490 -1.4677 2.1127
H 1.0221 -1.0757 -2.1827
C -1.2018 3.2436 1.6539
H 0.4559 4.3896 -1.1207
H -0.7281 -0.4424 -0.5656
H 2.0946 3.5844 0.6272
H 1.9066 -2.1378 -0.2695
H 0.5910 -3.0301 2.3449
C -0.0191 0.7168 0.9517
O 0.1477 0.8002 2.1600
N -2.7083 -2.2984 0.1595
H 2.6702 -3.0974 0.9647
N 0.0586 1.8173 0.0827
H -3.6015 0.7646 -0.3747
H 0.0821 1.6068 -3.2723
H -0.5119 -4.7996 -1.3441
H 3.1453 1.2288 0.2359
C 3.0068 0.4967 -0.5752
C 0.8146 -2.2641 1.5954
C 0.1143 -3.9120 -1.2022
C 1.2690 3.5946 1.3420
H -0.6662 5.1258 -0.0002
C 0.1334 0.9711 -2.3928
C 1.7042 -2.8709 0.5129
H 1.1873 4.6071 1.7392
C 1.3021 -0.0436 -2.3886
H -1.1040 -1.4183 2.0018
H -1.3434 4.2778 1.9656
H -4.4714 -0.4872 0.5517
H 0.6322 -3.7150 -2.1397
H 1.9634 -0.0013 -3.2515
H 1.9261 -4.7632 -0.5151
H 0.6828 -4.7523 0.7087
C -0.0365 3.1864 0.6637
H -1.2189 3.8156 -1.0469
H 1.1752 2.6493 -1.4164
C 0.7863 1.6690 -1.1619
N 1.8392 0.6512 -1.2227
C -0.5097 -1.6671 1.1193
SMILES: CON[C@H]1OCCCC[C@H]1NC(=O)N([C@@H]1CCN1C=O)C(C)(C)C